Bonds broken and formed, computed (gas phase, 298.15 K, bond dissociation enthalpies in kJ/mol, ±2 kJ/mol)

CC(=O)Oc1cc(C(F)(F)F)ccn1 + chlorine (ClCl) → CC(=O)OCl + FC(F)(F)c1ccnc(Cl)c1: ΔH 69 kJ/mol
  broken: O-C in CC(=O)Oc1cc(C(F)(F)F)ccn1 412, Cl-Cl in chlorine (ClCl) 242
  formed: O-Cl in CC(=O)OCl 197, C-Cl in FC(F)(F)c1ccnc(Cl)c1 388

CN(C)c1nc(CN)co1 + hydrogen ([H][H]) → dimethylamine (CNC) + NCc1cocn1: ΔH -3 kJ/mol
  broken: N-C in CN(C)c1nc(CN)co1 451, H-H in hydrogen ([H][H]) 435
  formed: N-H in dimethylamine (CNC) 393, C-H in NCc1cocn1 496

C#CCCc1cccc(CC)c1 + bromine (BrBr) → C#CCCc1cccc(C(C)Br)c1 + hydrogen bromide (Br): ΔH -54 kJ/mol
  broken: C-H in C#CCCc1cccc(CC)c1 366, Br-Br in bromine (BrBr) 192
  formed: C-Br in C#CCCc1cccc(C(C)Br)c1 247, H-Br in hydrogen bromide (Br) 365